Computed deprotonation enthalpies (gas phase, 298.15 K, ±0.6 kcal/mol)

O=S(=O)(NC1CCN1)c1ccccc1

ion formed,atom,deprotonation enthalpy (kcal/mol)
O=S(=O)([N-]C1CCN1)c1ccccc1,N,340.1

O=S(=O)(NC1CCNC2OCCCC2C1)c1nnns1

ion formed,atom,deprotonation enthalpy (kcal/mol)
O=S(=O)([N-]C1CCNC2OCCCC2C1)c1nnns1,N,329.3

O=S(=O)(NC1CCOCO1)C1CCCN1

ion formed,atom,deprotonation enthalpy (kcal/mol)
O=S(=O)([N-]C1CCOCO1)C1CCCN1,N,339.6
O=S(=O)(NC1CCOCO1)[C-]1CCCN1,C,372.4

O=S(=O)(NC1CCSC1)c1ccccc1

ion formed,atom,deprotonation enthalpy (kcal/mol)
O=S(=O)([N-]C1CCSC1)c1ccccc1,N,338.1

O=S(=O)(NC1CCc2[nH]ccc21)C1CC1

ion formed,atom,deprotonation enthalpy (kcal/mol)
O=S(=O)(NC1CCc2[n-]ccc21)C1CC1,N,344.6
O=S(=O)([N-]C1CCc2[nH]ccc21)C1CC1,N,348.4
O=S(=O)(NC1CCc2[nH]ccc21)[C-]1CC1,C,374.7

O=S(=O)(NC1CCc2c(ncc3ccccc23)S1)C1CCSCC1

ion formed,atom,deprotonation enthalpy (kcal/mol)
O=S(=O)([N-]C1CCc2c(ncc3ccccc23)S1)C1CCSCC1,N,330.3
O=S(=O)(NC1CCc2c(ncc3ccccc23)S1)[C-]1CCSCC1,C,358.0